Heats of reaction (calculated, gas phase, 298.15 K, ±3 kJ/mol)

reaction: type, reaction enthalpy (kJ/mol)
C=NOC(=O)CSC + C → C=NOC(C)=O + CSC: exchange of groups with methane, 6.0
C=NOC(=O)CSC + [H][H] → CNOC(=O)CSC: hydrogenation of the C=N bond, -93.5
C=NOC(=O)CSC + OO → C=NOC(=O)CS(C)=O + O: oxidation of the sulfur atom with hydrogen peroxide, -213.5
C=NOC(=O)CSC + C → C=NOC=O + CCSC: exchange of groups with methane, 28.1
C=NOC(=O)CSC + ClCl → C=NOC(=O)C(Cl)SC + Cl: chlorination of a saturated carbon, -105.9
C=NOC(=O)CSC + ClCl → C=NOC(=O)CSCCl + Cl: chlorination of a saturated carbon, -113.1
C=C(C)c1ccncn1 + ClCl → C=C(C)c1cc(Cl)ncn1 + Cl: chlorination of the aromatic ring, -129.7
C=C(C)c1ccncn1 + BrBr → CC(Br)(CBr)c1ccncn1: addition of bromine to the C=C bond, -107.2
C=C(C)c1ccncn1 + Cl → CC(CCl)c1ccncn1: addition of hydrogen chloride to the C=C bond, -51.9
C=C(C)c1ccncn1 + O[N+](=O)[O-] → C=C(C)c1ncncc1[N+](=O)[O-] + O: nitration of the aromatic ring with nitric acid, -90.9
C=C(C)c1ccncn1 + ClCl → C=C(C)c1ncncc1Cl + Cl: chlorination of the aromatic ring, -104.4
C=C(C)c1ccncn1 + O → CC(C)(O)c1ccncn1: addition of water to the C=C bond, -53.6
C=C(C)c1ccncn1 + Cl → CC(C)(Cl)c1ccncn1: addition of hydrogen chloride to the C=C bond, -61.1
C=CCNS(=O)(=O)CN + O → NCS(=O)(=O)NCCCO: addition of water to the C=C bond, -51.6
C=CCNS(=O)(=O)CN + Cl → NCS(=O)(=O)NCCCCl: addition of hydrogen chloride to the C=C bond, -64.4
C=CCNS(=O)(=O)CN + C=CC=C → NCS(=O)(=O)NCC1CC=CCC1: Diels-Alder reaction with 1,3-butadiene, -168.8
C=CCNS(=O)(=O)CN + BrBr → NCS(=O)(=O)NCC(Br)CBr: addition of bromine to the C=C bond, -127.5
C=CCNS(=O)(=O)CN + O → CC(O)CNS(=O)(=O)CN: addition of water to the C=C bond, -61.8
C=CCNS(=O)(=O)CN + ClCl → C=CCNS(=O)(=O)C(N)Cl + Cl: chlorination of a saturated carbon, -117.0
C=CCNS(=O)(=O)CN + Br → NCS(=O)(=O)NCCCBr: addition of hydrogen bromide to the C=C bond, -76.2
C=CCNS(=O)(=O)CN + C → C=CC + CNS(=O)(=O)CN: exchange of groups with methane, 16.7
O=CCC=NCF + C → CC=NCF + CC=O: exchange of groups with methane, 1.3
O=CCC=NCF + [H][H] → O=CCCNCF: hydrogenation of the C=N bond, -102.6
O=CCC=NCF + C#N → N#CC(O)CC=NCF: addition of hydrogen cyanide to the carbonyl group, -69.5
O=CCC=NCF + [H][H] → OCCC=NCF: hydrogenation of the C=O bond, -86.1
O=CCC=NCF + ClCl → O=CC(Cl)C=NCF + Cl: chlorination of a saturated carbon, -109.4
O=CCC=NCF + ClCl → O=CCC=NC(F)Cl + Cl: chlorination of a saturated carbon, -120.9
O=CCC=NCF + O → OC(O)CC=NCF: hydration of the carbonyl group, -40.8
O=CCC=NCF + NO → ON=CCC=NCF + O: oxime formation, -56.4
Nc1ccccc1 + O[N+](=O)[O-] → Nc1ccc([N+](=O)[O-])cc1 + O: nitration of the aromatic ring with nitric acid, -136.2
Nc1ccccc1 + ClCl → Nc1cccc(Cl)c1 + Cl: chlorination of the aromatic ring, -124.7
Nc1ccccc1 + ClCl → Nc1ccc(Cl)cc1 + Cl: chlorination of the aromatic ring, -122.1
Nc1ccccc1 + O[N+](=O)[O-] → Nc1ccccc1[N+](=O)[O-] + O: nitration of the aromatic ring with nitric acid, -135.8
N#Cc1cocc1Cl + O → NC(=O)c1cocc1Cl: addition of water to the C≡N bond, -85.0
N#Cc1cocc1Cl + O[N+](=O)[O-] → N#Cc1c(Cl)coc1[N+](=O)[O-] + O: nitration of the aromatic ring with nitric acid, -79.9
N#Cc1cocc1Cl + C → C#N + Cc1cocc1Cl: exchange of groups with methane, 22.6
N#Cc1cocc1Cl + O[N+](=O)[O-] → N#Cc1coc([N+](=O)[O-])c1Cl + O: nitration of the aromatic ring with nitric acid, -81.8
N#Cc1cocc1Cl + ClCl → N#Cc1coc(Cl)c1Cl + Cl: chlorination of the aromatic ring, -104.8
N#Cc1cocc1Cl + ClCl → N#Cc1c(Cl)coc1Cl + Cl: chlorination of the aromatic ring, -105.5
O=NC(CF)CC(=O)O + C → CCF + O=NCCC(=O)O: exchange of groups with methane, 4.3
O=NC(CF)CC(=O)O → CC(CF)N=O + O=C=O: loss of carbon dioxide, -36.6
O=NC(CF)CC(=O)O + ClCl → O=NC(CF)C(Cl)C(=O)O + Cl: chlorination of a saturated carbon, -97.7
O=NC(CF)CC(=O)O + ClCl → O=NC(CC(=O)O)C(F)Cl + Cl: chlorination of a saturated carbon, -123.1
O=NC(CF)CC(=O)O + CO → COC(=O)CC(CF)N=O + O: esterification with methanol, -29.1
O=NC(CF)CC(=O)O + CN → CNC(=O)CC(CF)N=O + O: condensation of the acid with methylamine, -38.1
O=NC(CF)CC(=O)O + C → CC(CC(=O)O)N=O + CF: exchange of groups with methane, 11.6